Calculated positions (Å), a molecule relaxed and distorted. Atoms in the order of the SMILES, hydrogens last

# Oc1cccc(CBr)c1

0.154 eV higher:
atom x y z
O1 2.370 1.156 -1.309
C2 1.224 0.519 -0.939
C3 0.492 -0.111 -1.943
C4 -0.679 -0.776 -1.614
C5 -1.128 -0.819 -0.297
C6 -0.393 -0.190 0.703
C7 -0.861 -0.221 2.117
Br8 -1.946 1.358 2.540
C9 0.785 0.481 0.378
H10 2.767 1.562 -0.536
H11 0.854 -0.071 -2.959
H12 -1.248 -1.266 -2.392
H13 -1.972 -1.293 -0.067
H14 -0.042 -0.196 2.827
H15 -1.505 -1.069 2.317
H16 1.355 0.978 1.154

Relaxed:
atom x y z
O1 2.370 1.156 -1.309
C2 1.224 0.519 -0.939
C3 0.492 -0.111 -1.943
C4 -0.679 -0.776 -1.614
C5 -1.128 -0.819 -0.297
C6 -0.393 -0.190 0.703
C7 -0.861 -0.221 2.117
Br8 -1.946 1.358 2.540
C9 0.785 0.481 0.378
H10 2.767 1.562 -0.536
H11 0.854 -0.071 -2.959
H12 -1.248 -1.266 -2.392
H13 -2.045 -1.333 -0.047
H14 -0.042 -0.196 2.827
H15 -1.505 -1.069 2.317
H16 1.355 0.978 1.154